# Calculated bonds broken and formed (gas phase, 298.15 K, bond dissociation enthalpies in kJ/mol, ±2 kJ/mol)

ClC1C2C=CC=CC12 + Br → ClC1(Br)C2C=CC=CC21 + [H][H]: ΔH 74 kJ/mol
  broken: C-H in ClC1C2C=CC=CC12 438, Br-H in Br 365
  formed: C-Br in ClC1(Br)C2C=CC=CC21 294, H-H in [H][H] 435